**Computed tautomers (gas phase, 298.15 K, machine-learned potential, ±0.03 eV)**

tautomer A	tautomer B	ΔH (A to B) (eV)	ΔG (A to B) (eV)
CS(=O)CSC(O)=CCc1ccccc1	CS(=O)CSC(=O)CCc1ccccc1	-0.616	-0.621